A relaxed molecule: computed positions (Å); atoms in the order of the SMILES, hydrogens last

**O=C(O)[C@@H](CCO)B(O)O**

atom x y z
O1 0.287 1.953 1.743
C2 -0.250 1.009 1.202
O3 -1.387 0.486 1.694
C4 0.249 0.367 -0.054
C5 -0.505 -0.873 -0.527
C6 -0.263 -2.091 0.339
O7 1.137 -2.354 0.324
B8 0.452 1.495 -1.167
O9 0.805 2.766 -0.854
O10 0.305 1.138 -2.470
H11 -1.604 1.015 2.472
H12 1.279 0.073 0.182
H13 -0.179 -1.101 -1.541
H14 -1.576 -0.674 -0.570
H15 -0.610 -1.915 1.359
H16 -0.815 -2.942 -0.070
H17 1.313 -3.105 0.892
H18 0.866 2.880 0.103
H19 0.499 1.874 -3.056

Bonds of each atom but hydrogen, with their lengths:
O1: C2 1.213
C2: O1 1.213, O3 1.345, C4 1.496
O3: C2 1.345, H11 0.966
C4: C2 1.496, C5 1.526, B8 1.598, H12 1.097
C5: C4 1.526, C6 1.514, H13 1.089, H14 1.090
C6: C5 1.514, O7 1.425, H15 1.092, H16 1.094
O7: C6 1.425, H17 0.958
B8: C4 1.598, O9 1.356, O10 1.359
O9: B8 1.356, H18 0.966
O10: B8 1.359, H19 0.961

Angles: O1–C2–O3 121°, O1–C2–C4 124°, O3–C2–C4 115°, C2–C4–C5 116°, C2–C4–B8 109°, C5–C4–B8 115°, C4–C5–C6 113°, C5–C6–O7 107°, C4–B8–O9 122°, C4–B8–O10 118°, O9–B8–O10 120°

C4 [C@@H]: H12, C5, B8 clockwise seen from C2